Calculated enthalpies of isomers (gas phase, 298.15 K)

**C8H16NOP (±0.5 kcal/mol)**

{"isomer": "C=C[C@@H](OC/C=C\\N)P(C)C", "delta_h_relative_to_the_lowest_isomer_listed_kcal_per_mol": 53.8}
{"isomer": "C=CCCN(C=O)CP(C)C", "delta_h_relative_to_the_lowest_isomer_listed_kcal_per_mol": 29.6}
{"isomer": "CP(C)[C@@H]1CC[C@@H](C(N)=O)C1", "delta_h_relative_to_the_lowest_isomer_listed_kcal_per_mol": 0.0}
{"isomer": "C=CCCC(=N)OCP(C)C", "delta_h_relative_to_the_lowest_isomer_listed_kcal_per_mol": 38.9}
{"isomer": "CP(C)CC(=N)OCC1CC1", "delta_h_relative_to_the_lowest_isomer_listed_kcal_per_mol": 40.6}
{"isomer": "C=C(C)CN(C=O)CP(C)C", "delta_h_relative_to_the_lowest_isomer_listed_kcal_per_mol": 25.6}

**C10H9BF3N3O6S (±0.3 kcal/mol)**

{"isomer": "C#C/C(=N/O)c1c(OC(F)(F)F)nsc1B(O)OC(=O)OCCN", "delta_h_relative_to_the_lowest_isomer_listed_kcal_per_mol": 0.0}
{"isomer": "C#C/C(=N\\O)c1c(OC(F)(F)F)nsc1B(O)OC(=O)OCCN", "delta_h_relative_to_the_lowest_isomer_listed_kcal_per_mol": 0.9}

**C8H10O3 (±0.2 kcal/mol)**

{"isomer": "CC#CC[C@@H](C(=O)O)[C@@H]1CO1", "delta_h_relative_to_the_lowest_isomer_listed_kcal_per_mol": 0.0}
{"isomer": "CC#CC[C@@H](C(=O)O)[C@H]1CO1", "delta_h_relative_to_the_lowest_isomer_listed_kcal_per_mol": 0.6}

**C10H10N2O2 (±0.6 kcal/mol)**

{"isomer": "Nc1ccc(/C=C/C=C/[N+](=O)[O-])cc1", "delta_h_relative_to_the_lowest_isomer_listed_kcal_per_mol": 97.3}
{"isomer": "CC(=O)[C@@](O)(C#N)Cc1ccncc1", "delta_h_relative_to_the_lowest_isomer_listed_kcal_per_mol": 34.6}
{"isomer": "N#Cc1ccc([C@@H](CCO)N=O)cc1", "delta_h_relative_to_the_lowest_isomer_listed_kcal_per_mol": 81.4}
{"isomer": "C#C[C@@H](Nc1ccc(N)cc1)C(=O)O", "delta_h_relative_to_the_lowest_isomer_listed_kcal_per_mol": 54.8}
{"isomer": "C[C@@H]1C(=O)NC(=O)[C@H]1c1ccncc1", "delta_h_relative_to_the_lowest_isomer_listed_kcal_per_mol": 0.0}
{"isomer": "C=C(/C=C/[N+](=O)[O-])c1ccc(N)cc1", "delta_h_relative_to_the_lowest_isomer_listed_kcal_per_mol": 100.7}
{"isomer": "CC(=O)NCOc1cccc(C#N)c1", "delta_h_relative_to_the_lowest_isomer_listed_kcal_per_mol": 21.8}
{"isomer": "N#Cc1ccc(C/C(CO)=N\\O)cc1", "delta_h_relative_to_the_lowest_isomer_listed_kcal_per_mol": 63.9}

**C4H9NO3S2 (±0.2 kcal/mol)**

{"isomer": "C[S@@](=O)[C@H]1N[C@H]1S(C)(=O)=O", "delta_h_relative_to_the_lowest_isomer_listed_kcal_per_mol": 5.2}
{"isomer": "C[S@@](=O)[C@@H]1N[C@@H]1S(C)(=O)=O", "delta_h_relative_to_the_lowest_isomer_listed_kcal_per_mol": 5.7}
{"isomer": "C[S@@](=O)[C@H]1N[C@@H]1S(C)(=O)=O", "delta_h_relative_to_the_lowest_isomer_listed_kcal_per_mol": 0.2}
{"isomer": "C[S@@](=O)[C@@H]1N[C@H]1S(C)(=O)=O", "delta_h_relative_to_the_lowest_isomer_listed_kcal_per_mol": 0.0}

**C8H9F (±0.4 kcal/mol)**

{"isomer": "FCC1C=CC=CC=C1", "delta_h_relative_to_the_lowest_isomer_listed_kcal_per_mol": 0.0}
{"isomer": "FC[C@H]1[C@@H]2C=CC=C[C@@H]21", "delta_h_relative_to_the_lowest_isomer_listed_kcal_per_mol": 5.0}

**C9H9ClFN (±0.2 kcal/mol)**

{"isomer": "Fc1ccc([C@@H]2N[C@@H]2CCl)cc1", "delta_h_relative_to_the_lowest_isomer_listed_kcal_per_mol": 0.0}
{"isomer": "Fc1ccc([C@@H]2N[C@H]2CCl)cc1", "delta_h_relative_to_the_lowest_isomer_listed_kcal_per_mol": 0.2}

**C12H25OP (±0.2 kcal/mol)**

{"isomer": "C[C@@H]1CCC[C@H](C[C@@H](C)P(C)C)CO1", "delta_h_relative_to_the_lowest_isomer_listed_kcal_per_mol": 0.0}
{"isomer": "C[C@@H]1CCC[C@@H](C[C@H](C)P(C)C)CO1", "delta_h_relative_to_the_lowest_isomer_listed_kcal_per_mol": 0.4}
{"isomer": "C[C@@H]1CCC[C@H](C[C@H](C)P(C)C)CO1", "delta_h_relative_to_the_lowest_isomer_listed_kcal_per_mol": 0.3}
{"isomer": "C[C@@H]1CCC[C@@H](C[C@@H](C)P(C)C)CO1", "delta_h_relative_to_the_lowest_isomer_listed_kcal_per_mol": 0.7}